Proton affinities of CC(C)(C)C(F)NC(=O)c1ccccc1 (calculated, isolated molecules, 298.15 K, from a machine-learned potential, ±3 kJ/mol)

ion formed: atom; proton affinity (kJ/mol)
CC(C)(C)C(F)NC(=[OH+])c1ccccc1: O; 896